**Calculated reaction thermochemistry (gas phase, 298.15 K, from a machine-learned potential, ±0.03 eV)**

reaction: heat of reaction (eV); ΔG (eV)
OCCN=CCC1CC1 + C ⇌ CCN=CCC1CC1 + CO: 0.311; 0.208
OCCN=CCC1CC1 ⇌ O=CCN=CCC1CC1 + [H][H]: 0.864; 0.460
OCCN=CCC1CC1 + ClCl ⇌ OC(Cl)CN=CCC1CC1 + Cl: -1.519; -1.476
OCCN=CCC1CC1 ⇌ C=CN=CCC1CC1 + O: 0.292; -0.198